Calculated binding of pairs of molecules (gas phase, best geometry found, against the relaxed molecules far apart, from a machine-learned potential, ±0.1 kcal/mol)

pair: energy gained on contact (kcal/mol)
C=CC(=C)CC with pyridine (c1ccncc1): 3.3
FC[SiH3] with fluoroform (FC(F)F): 3.3
NC[C@@H](O)N=O with furan (c1ccoc1): 1.7
NCCN=C=O with c1cnc[nH]1: 7.8
NC[C@@H](N)O with c1cnc[nH]1: 5.9
S/C=C/Cl with acetamide (CC(N)=O): 8.2

13
FC[SiH3] and FC(F)F, energy gained on contact 3.3 kcal/mol
F 0.29 0.10 -0.94
C -0.01 -0.82 0.07
Si 0.38 -2.56 -0.53
H -1.06 -0.70 0.33
H 0.58 -0.54 0.95
H -0.42 -2.85 -1.74
H 1.82 -2.67 -0.84
H 0.02 -3.51 0.54
F 0.57 2.26 1.28
C -0.30 2.70 0.37
F -1.48 2.13 0.61
F -0.43 4.01 0.53
H 0.04 2.46 -0.63

21
NC[C@@H](O)N=O and c1ccoc1, energy gained on contact 1.7 kcal/mol
N -1.43 1.48 0.66
C -0.21 1.11 1.37
C -0.32 -0.33 1.87
O 0.93 -0.87 2.10
N -1.18 -0.32 3.09
O -0.66 -0.88 4.03
H -1.41 1.10 -0.28
H -1.51 2.48 0.57
H -0.08 1.77 2.22
H 0.70 1.16 0.77
H -0.90 -0.92 1.15
H 0.89 -1.26 2.99
C 1.58 -0.31 -2.37
C 0.44 -0.12 -3.23
C -0.63 -0.59 -2.53
O -0.24 -1.04 -1.31
C 1.11 -0.86 -1.23
H 2.60 -0.06 -2.59
H 0.42 0.29 -4.22
H -1.67 -0.67 -2.75
H 1.57 -1.17 -0.31